# Calculated reaction enthalpies from bond strengths (gas phase, 298.15 K, bond dissociation enthalpies in kcal/mol, machine-learned potential, ±0.5 kcal/mol)

C=CC=CC(=O)CCO + methane (C) -> C=CC=CC(=O)CCC + water (O); broken C-O in C=CC=CC(=O)CCO 96.3, C-H in methane (C) 104.7; formed C-C in C=CC=CC(=O)CCC 89.2, O-H in water (O) 118.6; ΔH 201.0 - 207.8 = -6.8 kcal/mol

CC(N)CCCl + hydrogen chloride (Cl) -> CC(Cl)CCCl + ammonia (N); broken C-N in CC(N)CCCl 86.7, Cl-H in hydrogen chloride (Cl) 103.0; formed C-Cl in CC(Cl)CCCl 86.1, N-H in ammonia (N) 107.2; ΔH 189.7 - 193.3 = -3.6 kcal/mol